Computed proton affinities (gas phase, 298.15 K, from a machine-learned potential, ±2 kJ/mol)

O=CCC#CCBr

ion formed: atom; proton affinity (kJ/mol)
- [OH+]=CCC#CCBr: O; 801.7

CC(CC1CC1)C(N)=O

- CC(CC1CC1)C(N)=[OH+]: O; 906.1

Oc1cnc(C(F)(F)F)nc1

- Oc1cnc(C(F)(F)F)[nH+]c1: N; 856.0
- [OH2+]c1cnc(C(F)(F)F)nc1: O; 650.0

NCC(=O)C=CCO

- [NH3+]CC(=O)C=CCO: N; 927.5
- NCC(=[OH+])C=CCO: O; 914.0